Geometry (computed, gas phase, Å, at the energy minimum)

23
C9H13Br
C -0.09 0.80 1.72
H 2.25 -1.84 -0.53
C -0.07 -0.40 -0.95
C 0.34 -1.24 0.27
H 1.84 0.12 1.01
H 1.61 -2.96 0.68
C -0.48 1.61 0.49
H -1.97 0.23 -0.19
H 0.40 2.12 0.08
C 0.89 -0.30 1.34
H 0.82 0.06 -1.39
C 1.34 -2.30 -0.15
Br 1.35 -1.30 2.97
C -1.07 0.70 -0.59
H -0.98 0.34 2.15
H -0.50 -1.06 -1.71
H -1.20 2.38 0.76
H -0.55 -1.72 0.68
C -1.75 2.10 -2.76
C -1.45 1.47 -1.78
H 0.35 1.44 2.48
H 0.92 -2.92 -0.95
H -2.01 2.66 -3.63
SMILES: C#C[C@@H]1CC[C@@H](Br)[C@H](C)C1

23
C9H13Br
H -0.72 1.21 -1.41
C 0.19 0.77 -1.00
C -1.10 -0.96 0.21
Br -1.36 -2.88 0.55
C -0.01 -0.74 -0.83
H -1.28 -0.97 -2.56
C -0.60 1.21 1.33
C 2.88 0.72 1.28
H 0.99 0.94 -1.72
H -1.53 1.66 0.96
C 1.82 1.08 0.85
H 3.82 0.41 1.67
H -2.06 -0.64 -0.18
C -0.80 -0.28 1.54
H 0.10 -0.72 1.96
H -0.43 -2.44 -2.10
H -1.62 -0.47 2.24
C -0.34 -1.36 -2.18
H 0.55 2.57 0.13
C 0.51 1.49 0.32
H 0.44 -1.13 -2.90
H 0.91 -1.17 -0.44
H -0.38 1.69 2.29
SMILES: C#C[C@@H]1CC[C@H](Br)[C@@H](C)C1